Enthalpies of isomers (calculated, gas phase, 298.15 K, from a machine-learned potential, ±0.8 kcal/mol)

C11H13NO:

isomer	ΔH relative to the lowest isomer listed (kcal/mol)
CN(C)/C=C/c1cccc(C=O)c1	0.0
NCc1cccc(/C=C/[C@@H]2CO2)c1	20.3

C15H24ClN3O4S:

isomer	ΔH relative to the lowest isomer listed (kcal/mol)
CN(C)[C@]1(Cl)C[C@H](C(=O)O[C@@H](O[C@@]23CCC[C@@H]2SCN3)C(N)=O)C1	0.0
CC(C)c1cc(CCCO)c(/C(=N\O)S(N)(=O)=O)c(CN)c1CCl	38.4
C#C[C@@H]1CC[C@H]2[C@@H](OC)[C@H](S(N)(=O)=O)C[C@](Cl)(/C=N/O)CC[C@@H]2N1	89.6